Calculated positions (Å), relaxed positions (Å), forces (eV/Å, ±0.009) and work on the way back, half of force times distance (eV), a distorted molecule. Atoms in the order of the SMILES, hydrogens last

Nc1ccc(/C=C(\C2CC2)C(F)(F)F)cc1

| atom | x (Å) | y (Å) | z (Å) | x0 (Å) | y0 (Å) | z0 (Å) | Fx (eV/Å) | Fy (eV/Å) | Fz (eV/Å) | work (eV) |
| --- | --- | --- | --- | --- | --- | --- | --- | --- | --- | --- |
| N1 | 1.80 | -4.29 | -0.13 | 1.78 | -4.28 | -0.15 | -1.38 | 0.28 | -1.00 | 0.03 |
| C2 | 1.18 | -3.00 | -0.39 | 1.19 | -3.04 | -0.42 | 0.63 | -1.82 | -0.16 | 0.04 |
| C3 | 1.82 | -1.81 | 0.03 | 1.80 | -1.86 | 0.00 | -2.43 | -1.50 | -1.31 | 0.08 |
| C4 | 1.16 | -0.62 | -0.20 | 1.19 | -0.64 | -0.21 | 1.31 | 1.84 | 0.87 | 0.00 |
| C5 | -0.09 | -0.54 | -0.83 | -0.06 | -0.55 | -0.84 | 0.29 | -1.37 | -0.13 | 0.01 |
| C6 | -0.76 | 0.71 | -1.11 | -0.74 | 0.72 | -1.12 | -0.23 | 1.94 | 0.69 | 0.00 |
| C7 | -0.72 | 1.87 | -0.38 | -0.71 | 1.85 | -0.40 | -0.64 | -1.62 | -2.28 | 0.04 |
| C8 | -0.03 | 2.07 | 0.88 | -0.03 | 2.08 | 0.90 | 1.10 | 1.09 | 1.50 | 0.02 |
| C9 | -0.17 | 1.07 | 1.98 | -0.16 | 1.08 | 2.01 | 1.93 | 1.00 | 1.41 | 0.04 |
| C10 | -0.85 | 2.41 | 2.14 | -0.85 | 2.40 | 2.13 | -0.37 | -0.61 | -0.80 | 0.01 |
| C11 | -1.46 | 3.06 | -0.94 | -1.43 | 3.05 | -0.94 | 0.82 | -0.05 | 0.15 | 0.01 |
| F12 | -1.82 | 2.93 | -2.22 | -1.82 | 2.92 | -2.21 | -0.17 | -0.08 | 0.31 | 0.00 |
| F13 | -0.68 | 4.15 | -0.87 | -0.66 | 4.15 | -0.87 | 0.33 | 0.31 | -0.16 | 0.00 |
| F14 | -2.53 | 3.34 | -0.21 | -2.54 | 3.34 | -0.23 | -0.88 | 0.00 | 0.01 | 0.00 |
| C15 | -0.67 | -1.75 | -1.29 | -0.65 | -1.74 | -1.28 | 1.90 | 0.02 | 1.08 | 0.02 |
| C16 | -0.06 | -3.00 | -1.07 | -0.05 | -2.97 | -1.06 | 1.03 | 2.85 | 0.91 | 0.05 |
| H17 | 2.80 | -4.24 | -0.02 | 2.77 | -4.25 | -0.03 | 0.31 | 0.02 | -0.03 | 0.00 |
| H18 | 1.52 | -5.06 | -0.78 | 1.49 | -5.02 | -0.76 | 0.43 | 1.42 | 0.97 | 0.03 |
| H19 | 2.76 | -1.88 | 0.48 | 2.77 | -1.90 | 0.48 | 1.25 | 0.16 | 0.66 | 0.00 |
| H20 | 1.72 | 0.30 | 0.14 | 1.69 | 0.27 | 0.10 | -1.10 | -1.05 | -0.65 | 0.05 |
| H21 | -1.36 | 0.75 | -2.01 | -1.35 | 0.72 | -2.01 | -0.04 | -0.16 | 0.02 | 0.00 |
| H22 | 0.94 | 2.62 | 0.81 | 0.92 | 2.60 | 0.84 | -1.03 | -0.65 | 0.08 | 0.02 |
| H23 | 0.73 | 0.91 | 2.64 | 0.71 | 0.90 | 2.63 | -1.15 | 0.03 | -0.93 | 0.02 |
| H24 | -0.76 | 0.21 | 1.82 | -0.77 | 0.21 | 1.82 | -0.56 | -0.70 | -0.16 | 0.00 |
| H25 | -1.93 | 2.42 | 2.03 | -1.92 | 2.41 | 2.02 | 0.37 | 0.07 | -0.01 | 0.00 |
| H26 | -0.46 | 3.14 | 2.82 | -0.45 | 3.14 | 2.81 | 0.20 | 0.04 | 0.13 | 0.00 |
| H27 | -1.57 | -1.68 | -1.81 | -1.60 | -1.70 | -1.80 | -1.41 | -0.06 | -0.80 | 0.02 |
| H28 | -0.51 | -3.87 | -1.43 | -0.53 | -3.88 | -1.40 | -0.50 | -1.36 | -0.40 | 0.01 |

Sum of the work: 0.50 eV. Energy above the relaxed shape: 0.55 eV